Conformers (computed, gas phase, atoms numbered as in the SMILES, hydrogens last, machine-learned potential, ±0.1 kcal/mol):

CC(=O)CCC#CN

conformer	shape	energy above the lowest (kcal/mol)
1	C1-C2-C4-C5 180°; C2-C4-C5-C6 180°	0.00
2	C1-C2-C4-C5 -173°; C2-C4-C5-C6 -179°	0.03
3	C1-C2-C4-C5 111°; C2-C4-C5-C6 -63°	0.41
4	C1-C2-C4-C5 -109°; C2-C4-C5-C6 63°	0.42
5	C1-C2-C4-C5 -47°; C2-C4-C5-C6 -56°	0.91

CC(=O)CCC#CS

conformer	shape	energy above the lowest (kcal/mol)
1	C1-C2-C4-C5 179°; C2-C4-C5-C6 180°	0.00
2	C1-C2-C4-C5 -180°; C2-C4-C5-C6 -179°	0.05
3	C1-C2-C4-C5 -175°; C2-C4-C5-C6 -179°	0.12
4	C1-C2-C4-C5 160°; C2-C4-C5-C6 -71°	0.35
5	C1-C2-C4-C5 -115°; C2-C4-C5-C6 64°	0.66

CC(=O)CCC#Cc1cccs1

conformer	shape	energy above the lowest (kcal/mol)
1	C1-C2-C4-C5 180°; C2-C4-C5-C6 178°	0.00
2	C1-C2-C4-C5 180°; C2-C4-C5-C6 180°	0.00
3	C1-C2-C4-C5 176°; C2-C4-C5-C6 178°	0.01
4	C1-C2-C4-C5 -114°; C2-C4-C5-C6 65°	0.66
5	C1-C2-C4-C5 -43°; C2-C4-C5-C6 -57°	1.25

CC(=O)NC#CCC(C)C

conformer	shape	energy above the lowest (kcal/mol)
1	C1-C2-N4-C5 -1°; C6-C7-C8-C9 -176°	0.00
2	C1-C2-N4-C5 0°; C6-C7-C8-C9 62°	0.03
3	C1-C2-N4-C5 0°; C6-C7-C8-C9 -62°	0.08
4	C1-C2-N4-C5 1°; C6-C7-C8-C9 61°	0.17
5	C1-C2-N4-C5 2°; C6-C7-C8-C9 -61°	0.23

CC(=O)NC#CCC(F)F

conformer	shape	energy above the lowest (kcal/mol)
1	C1-C2-N4-C5 -1°; C6-C7-C8-F9 64°	0.00
2	C1-C2-N4-C5 0°; C6-C7-C8-F9 -66°	0.23
3	C1-C2-N4-C5 -1°; C6-C7-C8-F9 -60°	0.87
4	C1-C2-N4-C5 0°; C6-C7-C8-F9 -59°	0.96
5	C1-C2-N4-C5 0°; C6-C7-C8-F9 59°	1.68

CC(=O)NC#CCCCl

conformer	shape	energy above the lowest (kcal/mol)
1	C1-C2-N4-C5 0°; C6-C7-C8-Cl9 -180°	0.00
2	C1-C2-N4-C5 -1°; C6-C7-C8-Cl9 64°	0.11
3	C1-C2-N4-C5 1°; C6-C7-C8-Cl9 65°	0.77
4	C1-C2-N4-C5 -178°; C6-C7-C8-Cl9 180°	1.82